Computed geometry and vibrations (gas phase, Å, at the energy minimum)

C#CC[C@@H](C=C)S/C=C\c1ccc(OC)cc1, C15H16OS

Harmonic vibrations (cm^-1): 12, 24, 46, 49, 78, 82, 90, 106, 143, 174, 206, 247, 267, 293, 297, 300, 314, 334, 402, 422, 428, 469, 517, 524, 540, 624, 645, 646, 656, 668, 684, 717, 748, 807, 820, 823, 845, 855, 873, 937, 942, 951, 954, 976, 987, 1012, 1029, 1079, 1082, 1134, 1144, 1183, 1198, 1200, 1205, 1213, 1239, 1256, 1291, 1314, 1330, 1341, 1352, 1355, 1394, 1447, 1460, 1480, 1483, 1506, 1518, 1551, 1617, 1646, 1660, 1688, 2178, 3022, 3042, 3068, 3090, 3091, 3143, 3150, 3155, 3159, 3175, 3180, 3196, 3205, 3219, 3240, 3463
Zero-point energy: 698.1 kJ/mol
Entropy at 298.15 K (vibrations below 60 cm^-1 counted as 60): 573.7 J/(mol K)
Rotational constants (GHz): 1.086, 0.151, 0.137

33
C#CC[C@@H](C=C)S/C=C\c1ccc(OC)cc1
C 0.8739 1.3797 -0.3015
H 2.7921 1.1846 -4.2043
C -1.4326 0.1265 1.3969
C 3.5494 -1.6513 -0.8306
S 1.3963 -0.2653 -0.0334
H 3.6529 -1.8342 0.2400
H -2.8187 2.7745 -0.1707
H 1.9476 -0.7407 -2.9620
H 2.8834 -2.4204 -1.2269
H -2.4931 -1.3325 2.5438
C -0.3212 1.9125 0.0042
C 5.9356 -1.8065 -2.0067
C 2.5975 -0.0149 -2.4848
C 2.9136 -0.2716 -1.0508
H 6.8844 -1.8615 -2.4792
H 3.5831 0.4987 -0.6662
C 3.0501 1.0359 -3.1663
H -4.5274 -2.3409 2.3895
H -4.3676 -1.3559 3.8646
H -4.8653 1.7641 0.7785
C 4.8563 -1.7523 -1.4734
O -5.0041 -0.3326 2.1755
C -1.4878 1.2804 0.6154
C -2.5836 -0.4435 1.9393
C -2.7481 1.8680 0.4165
C -4.9519 -1.5104 2.9560
H -5.9784 -1.7398 3.2203
H -0.4817 -0.3341 1.6225
C -3.8218 0.1440 1.7037
H 3.6981 1.7683 -2.7024
H -0.4507 2.9530 -0.2711
C -3.8973 1.3124 0.9417
H 1.6168 2.0058 -0.7781

C#CC/C=C/S[C@@H](C=C)C(C)(C)C, C12H18S

Harmonic vibrations (cm^-1): 26, 37, 49, 63, 102, 125, 158, 203, 210, 225, 241, 257, 267, 278, 305, 323, 326, 352, 364, 393, 414, 441, 509, 620, 644, 648, 654, 753, 775, 814, 846, 914, 917, 934, 951, 954, 961, 964, 984, 993, 1017, 1043, 1046, 1055, 1152, 1191, 1237, 1244, 1256, 1266, 1280, 1316, 1321, 1338, 1356, 1403, 1407, 1433, 1460, 1474, 1485, 1489, 1491, 1510, 1512, 1523, 1672, 1680, 2178, 3027, 3030, 3030, 3034, 3043, 3060, 3099, 3104, 3108, 3114, 3118, 3123, 3139, 3161, 3163, 3163, 3234, 3463
Zero-point energy: 694.1 kJ/mol
Entropy at 298.15 K (vibrations below 60 cm^-1 counted as 60): 531.8 J/(mol K)
Rotational constants (GHz): 1.257, 0.358, 0.309

31
C#CC/C=C/S[C@@H](C=C)C(C)(C)C
H -2.4729 1.4347 -1.1503
H -0.3424 -1.0158 -3.0482
H 2.0867 0.0198 -1.1909
H 0.9821 2.4054 -2.2461
H -0.2377 -3.5314 3.8098
H -0.4432 2.9564 -1.3654
C 2.0444 1.1967 0.5422
S -0.4642 -1.3644 -0.3474
H 3.1193 1.2533 0.6368
H 2.3677 -0.3953 4.8656
C -0.4706 -2.4771 3.6405
C -0.8052 -2.2660 2.1873
H -0.5254 2.7187 -3.1139
H -1.3552 -2.2650 4.2454
C -0.5512 0.8778 -1.9890
C 0.6410 -1.6637 4.1259
H 1.4492 1.6998 1.2937
H -1.6639 -2.8152 1.8193
C -0.1026 2.3260 -2.1886
H -0.4267 0.4068 -4.0861
C -0.0310 0.0243 -3.1446
H 1.0567 0.0498 -3.2072
H -2.4671 1.2537 -2.9070
H -0.5104 0.9707 0.1575
C 1.5591 -0.9865 4.5143
C -0.1125 -1.4803 1.3621
H -2.4552 -0.1764 -1.8696
C -2.0788 0.8394 -1.9758
H 0.7478 -0.9219 1.7138
C -0.0080 0.3939 -0.6231
C 1.4703 0.5320 -0.4611

C#CC/C=C/S[C@@H](C=C)C(F)F, C9H10F2S

Harmonic vibrations (cm^-1): 28, 37, 51, 74, 92, 121, 161, 192, 224, 238, 264, 299, 324, 353, 379, 410, 539, 618, 622, 648, 657, 748, 770, 826, 848, 896, 915, 944, 960, 986, 1008, 1016, 1046, 1107, 1158, 1182, 1221, 1238, 1244, 1311, 1320, 1331, 1358, 1399, 1411, 1466, 1473, 1674, 1688, 2179, 3033, 3064, 3076, 3106, 3145, 3163, 3166, 3182, 3241, 3462
Zero-point energy: 434.8 kJ/mol
Entropy at 298.15 K (vibrations below 60 cm^-1 counted as 60): 492.9 J/(mol K)
Rotational constants (GHz): 1.520, 0.383, 0.328

22
C#CC/C=C/S[C@@H](C=C)C(F)F
C -0.3258 0.5650 0.9536
C 3.1551 0.8804 1.8211
H -3.0333 -0.0855 -2.2810
C 2.1447 1.4809 2.0862
H 1.0397 3.2530 2.1267
C -0.2629 -1.8414 -1.1686
C -0.3119 1.6611 1.7118
C 0.9139 2.2023 2.3976
H 0.7574 2.1883 3.4790
H 0.5784 -0.0052 0.7722
C -2.3650 -0.9408 -2.1939
H -0.6285 0.1768 -1.7689
F -3.0791 -1.9864 -1.7042
C 1.0456 -1.7880 -1.4111
H -0.7268 -2.7532 -0.8147
F -1.9480 -1.2883 -3.4368
H 1.6763 -2.6539 -1.2736
C -1.1620 -0.6599 -1.3165
S -1.8077 -0.1022 0.3016
H -1.2283 2.2143 1.8793
H 1.5160 -0.8765 -1.7563
H 4.0523 0.3593 1.5966

C#CC/C=C\S[C@@H](C=C)C(F)F, C9H10F2S

Harmonic vibrations (cm^-1): 12, 29, 53, 69, 79, 112, 145, 191, 215, 224, 276, 322, 358, 379, 404, 505, 541, 579, 619, 646, 658, 699, 749, 784, 830, 897, 929, 943, 962, 974, 1007, 1014, 1048, 1110, 1160, 1183, 1210, 1227, 1256, 1308, 1316, 1327, 1383, 1398, 1411, 1465, 1471, 1662, 1690, 2179, 3032, 3066, 3076, 3107, 3148, 3158, 3182, 3182, 3243, 3465
Zero-point energy: 434.6 kJ/mol
Entropy at 298.15 K (vibrations below 60 cm^-1 counted as 60): 494.1 J/(mol K)
Rotational constants (GHz): 1.632, 0.350, 0.327

22
C#CC/C=C\S[C@@H](C=C)C(F)F
C 0.7348 -2.0246 -0.3164
H -0.3553 2.5207 -2.2992
F -1.2247 2.4806 2.4542
C -1.4597 -3.8218 -2.3706
H 1.4931 1.7478 0.7911
C -1.0655 -3.3440 -1.3373
H 0.6555 2.2543 3.0576
H 2.0272 -0.4107 0.0529
C 0.2310 2.2789 -1.4253
H 1.4462 -2.4795 -0.9938
H -1.8140 -4.2423 -3.2783
C -0.3491 2.0349 -0.2525
H -0.4135 -3.5572 0.6353
H -1.4261 2.0651 -0.1484
C 0.4198 1.6610 0.9704
H 1.3062 2.2421 -1.5408
S 0.0876 -0.0644 1.4721
C 1.0710 -0.8718 0.2676
C 0.1006 2.5379 2.1646
H -1.2987 -2.0771 0.3243
F 0.3908 3.8287 1.8694
C -0.5573 -2.7585 -0.0968

C#CC/C=C/S[C@@H](C=C)CC#C, C11H12S

Harmonic vibrations (cm^-1): 27, 34, 52, 77, 82, 114, 153, 169, 229, 248, 268, 298, 323, 329, 337, 365, 431, 524, 620, 644, 645, 646, 656, 657, 761, 818, 844, 856, 915, 938, 953, 960, 984, 985, 1012, 1045, 1080, 1144, 1200, 1237, 1244, 1258, 1314, 1320, 1332, 1356, 1357, 1461, 1474, 1484, 1672, 1687, 2178, 2179, 3031, 3043, 3062, 3073, 3092, 3144, 3155, 3163, 3165, 3240, 3463, 3464
Zero-point energy: 496.9 kJ/mol
Entropy at 298.15 K (vibrations below 60 cm^-1 counted as 60): 502.2 J/(mol K)
Rotational constants (GHz): 1.561, 0.379, 0.322

24
C#CC/C=C/S[C@@H](C=C)CC#C
C 0.2249 1.2554 0.9090
H 3.0639 -1.5081 -0.7545
C -0.1090 -0.5224 -1.6543
H -4.1673 1.6686 1.2530
H -0.8678 2.0600 3.8439
H -0.7323 1.0701 0.4351
C -2.1706 2.1465 2.2130
C -1.3588 -0.9245 -1.4302
H 0.7100 -1.4558 0.0775
C 1.0282 -0.7955 -0.7293
C 1.6181 -3.8085 -2.4514
H 0.1310 0.0575 -2.5394
C 1.9090 -2.7261 -2.0090
H -1.6122 -1.4980 -0.5481
H 1.3685 -4.7617 -2.8459
C -3.2294 1.8878 1.6991
C 0.3052 1.9000 2.0735
H -0.7764 3.5338 2.9155
C 2.2308 -1.4153 -1.4525
H 2.5525 -0.7447 -2.2521
C -0.8792 2.4497 2.8234
H -2.1546 -0.6967 -2.1241
S 1.6438 0.7568 0.0153
H 1.2715 2.0710 2.5328

C#CC/C=C\S[C@@H](C=C)CC#C, C11H12S

Harmonic vibrations (cm^-1): 9, 30, 46, 91, 102, 129, 150, 160, 200, 254, 288, 322, 334, 350, 407, 490, 514, 547, 568, 615, 641, 644, 653, 656, 711, 724, 779, 935, 936, 949, 959, 968, 974, 978, 1024, 1027, 1049, 1149, 1203, 1214, 1255, 1271, 1298, 1314, 1330, 1378, 1382, 1456, 1471, 1482, 1657, 1684, 2178, 2180, 3032, 3040, 3059, 3078, 3086, 3154, 3157, 3167, 3176, 3244, 3465, 3465
Zero-point energy: 497.9 kJ/mol
Entropy at 298.15 K (vibrations below 60 cm^-1 counted as 60): 494.1 J/(mol K)
Rotational constants (GHz): 1.097, 0.502, 0.418

24
C#CC/C=C\S[C@@H](C=C)CC#C
C 1.4815 -1.3282 -0.1468
H -4.5516 2.9426 -0.6836
H -0.3937 3.4765 -1.1270
C 0.0518 -1.8698 -0.1183
C -3.4978 2.8275 -0.7314
H 2.0341 -1.8269 -0.9457
H -0.5446 -1.2891 0.5879
H -0.7370 2.5270 1.3674
C -0.5853 -1.8337 -1.4306
C -0.3068 2.0709 0.4840
H 0.9827 0.8866 1.6469
C 1.7016 -1.8804 2.3023
C 0.6596 1.1622 0.6505
C -0.8497 2.5252 -0.8413
C -1.0977 -1.8080 -2.5208
H 2.3177 -1.9543 3.1864
H 0.0739 -2.8998 0.2437
H -1.5541 -1.7796 -3.4785
S 1.5347 0.4226 -0.6756
C 2.2276 -1.4928 1.1404
H -0.5811 1.8005 -1.6117
H 3.2793 -1.2370 1.0913
C -2.3020 2.6945 -0.7976
H 0.6569 -2.1364 2.4081